Hydration of the carbonyl group with O by substituent (computed, gas phase, 298.15 K, from a machine-learned potential, ±1.8 kJ/mol)

substituent	molecule	product	reaction enthalpy (kJ/mol)
H	O=CCC(=O)S	O=C(S)CC(O)O	-44.7
phenyl	O=C(S)CC(=O)c1ccccc1	O=C(S)CC(O)(O)c1ccccc1	-26.3
allyl	C=CCC(=O)CC(=O)S	C=CCC(O)(O)CC(=O)S	-42.9
chloromethyl	O=C(S)CC(=O)CCl	O=C(S)CC(O)(O)CCl	-42.0
cyano	N#CC(=O)CC(=O)S	N#CC(O)(O)CC(=O)S	-48.4
methyl	CC(=O)CC(=O)S	CC(O)(O)CC(=O)S	-37.2